**Conformers, calculated (gas phase, atoms numbered as in the SMILES, hydrogens last, ±0.4 kJ/mol)**

**c1cc2ccc(NC[C@@H]3CO[C@@H]4C[C@H]34)cc2[nH]1**

| conformer | shape | energy above the lowest (kJ/mol) |
| --- | --- | --- |
| 1 | C5-C6-N7-C8 166°; C6-N7-C8-C9 -178°; N7-C8-C9-C10 -179° | 0.0 |
| 2 | C5-C6-N7-C8 -157°; C6-N7-C8-C9 65°; N7-C8-C9-C10 179° | 0.3 |
| 3 | C5-C6-N7-C8 -167°; C6-N7-C8-C9 -88°; N7-C8-C9-C10 -62° | 2.5 |
| 4 | C5-C6-N7-C8 -26°; C6-N7-C8-C9 -174°; N7-C8-C9-C10 -62° | 3.7 |
| 5 | C5-C6-N7-C8 -21°; C6-N7-C8-C9 -174°; N7-C8-C9-C10 -178° | 3.9 |

**c1cc2ccc(NC[C@@H]3CO[C@H]4C[C@@H]34)cc2[nH]1**

| conformer | shape | energy above the lowest (kJ/mol) |
| --- | --- | --- |
| 1 | C5-C6-N7-C8 165°; C6-N7-C8-C9 -171°; N7-C8-C9-C10 58°; hydrogen bond N7-H···O11 2.25 Å | 0.0 |
| 2 | C5-C6-N7-C8 -166°; C6-N7-C8-C9 -88°; N7-C8-C9-C10 -71° | 2.2 |
| 3 | C5-C6-N7-C8 -23°; C6-N7-C8-C9 -167°; N7-C8-C9-C10 58°; hydrogen bond N7-H···O11 2.22 Å | 3.4 |
| 4 | C5-C6-N7-C8 -142°; C6-N7-C8-C9 88°; N7-C8-C9-C10 58° | 5.0 |
| 5 | C5-C6-N7-C8 168°; C6-N7-C8-C9 -173°; N7-C8-C9-C10 -175° | 6.0 |

**CC[C@@H]1C[C@@H](C(F)F)[C@H]1S**

| conformer | shape | energy above the lowest (kJ/mol) |
| --- | --- | --- |
| 1 | C1-C2-C3-C4 -70°; C4-C5-C6-F7 44°; C5-C9-S10-H22 63° | 0.0 |
| 2 | C1-C2-C3-C4 55°; C4-C5-C6-F7 44°; C5-C9-S10-H22 63° | 5.0 |
| 3 | C1-C2-C3-C4 -75°; C4-C5-C6-F7 -71°; C5-C9-S10-H22 -74° | 6.4 |
| 4 | C1-C2-C3-C4 -69°; C4-C5-C6-F7 -180°; C5-C9-S10-H22 -69° | 6.8 |
| 5 | C1-C2-C3-C4 173°; C4-C5-C6-F7 174°; C5-C9-S10-H22 56° | 9.4 |

**CC[C@@H]1C[C@H](C(F)F)[C@@H]1S**

| conformer | shape | energy above the lowest (kJ/mol) |
| --- | --- | --- |
| 1 | C1-C2-C3-C4 177°; C4-C5-C6-F7 72°; C5-C9-S10-H22 75° | 0.0 |
| 2 | C1-C2-C3-C4 177°; C4-C5-C6-F7 64°; C5-C9-S10-H22 -57° | 5.5 |
| 3 | C1-C2-C3-C4 -68°; C4-C5-C6-F7 -35°; C5-C9-S10-H22 -48° | 7.8 |
| 4 | C1-C2-C3-C4 -74°; C4-C5-C6-F7 62°; C5-C9-S10-H22 69° | 8.0 |
| 5 | C1-C2-C3-C4 -74°; C4-C5-C6-F7 63°; C5-C9-S10-H22 -60° | 10.8 |

**CC[C@@H]1C[C@H](C(F)F)[C@H]1S**

| conformer | shape | energy above the lowest (kJ/mol) |
| --- | --- | --- |
| 1 | C1-C2-C3-C4 173°; C4-C5-C6-F7 68°; C5-C9-S10-H22 58° | 0.0 |
| 2 | C1-C2-C3-C4 -69°; C4-C5-C6-F7 -51°; C5-C9-S10-H22 -77° | 1.8 |
| 3 | C1-C2-C3-C4 54°; C4-C5-C6-F7 69°; C5-C9-S10-H22 58° | 3.1 |
| 4 | C1-C2-C3-C4 171°; C4-C5-C6-F7 -54°; C5-C9-S10-H22 176° | 6.6 |
| 5 | C1-C2-C3-C4 53°; C4-C5-C6-F7 -49°; C5-C9-S10-H22 -167° | 6.8 |

**CS(=O)(=O)[C@@]1(OC/C=N/O)CCC[C@@H](NCc2cnno2)O1**

| conformer | shape | energy above the lowest (kJ/mol) |
| --- | --- | --- |
| 1 | C1-S2-C5-O6 -54°; S2-C5-O6-C7 -74°; C5-O6-C7-C8 130°; O6-C7-C8-N9 -5°; C8-N9-O10-H29 -178°; S2 on C5 equatorial; O6 on C5 axial; N15 on C14 equatorial | 0.0 |
| 2 | C1-S2-C5-O6 95°; S2-C5-O6-C7 -59°; C5-O6-C7-C8 -76°; O6-C7-C8-N9 114°; C8-N9-O10-H29 175°; S2 on C5 equatorial; O6 on C5 axial; N15 on C14 equatorial | 1.5 |
| 3 | C1-S2-C5-O6 -52°; S2-C5-O6-C7 -62°; C5-O6-C7-C8 -46°; O6-C7-C8-N9 -95°; C8-N9-O10-H29 174°; S2 on C5 equatorial; O6 on C5 axial; N15 on C14 equatorial | 3.2 |
| 4 | C1-S2-C5-O6 62°; S2-C5-O6-C7 82°; C5-O6-C7-C8 136°; O6-C7-C8-N9 -9°; C8-N9-O10-H29 -173°; hydrogen bond O10-H···N20 2.16 Å | 4.6 |